Conformers of OCc1cccc2ccc(S)cc12, calculated (gas phase, atoms numbered as in the SMILES, hydrogens last, ±0.4 kJ/mol)

conformer	shape	ΔE (kJ/mol)
1	H14-O1-C2-C3 -52°; O1-C2-C3-C4 117°; C9-C10-S11-H22 -176°	0.0
2	H14-O1-C2-C3 52°; O1-C2-C3-C4 -116°; C9-C10-S11-H22 24°	1.6
3	H14-O1-C2-C3 -179°; O1-C2-C3-C4 -1°; C9-C10-S11-H22 34°	6.2
4	H14-O1-C2-C3 -177°; O1-C2-C3-C4 114°; C9-C10-S11-H22 -177°	6.9
5	H14-O1-C2-C3 -180°; O1-C2-C3-C4 114°; C9-C10-S11-H22 16°	7.5